**Heats of reaction, computed (isolated molecules, 298.15 K, from a machine-learned potential, ±3 kJ/mol)**

reaction: type, heat of reaction (kJ/mol)
COC(=O)CNC(=O)C(N)C#N + O ⇌ COC(=O)CNC(=O)C(N)C(N)=O: addition of water to the C≡N bond, -114
COC(=O)CNC(=O)C(N)C(=O)O + CN ⇌ CNC(=O)C(N)C(=O)NCC(=O)OC + O: condensation of the acid with methylamine, -40
COC(=O)CNC(=O)C(N)C(=O)OC + ClCl ⇌ COC(=O)C(N)C(=O)NCC(=O)OCCl + Cl: chlorination of a saturated carbon, -114
COC(=O)CNC(=O)C(N)C(C)=O + NO ⇌ COC(=O)CNC(=O)C(N)C(C)=NO + O: oxime formation, -35
COC(=O)CNC(=O)C(N)C(C)C + ClCl ⇌ COC(=O)CNC(=O)C(N)(Cl)C(C)C + Cl: chlorination of a saturated carbon, -128
COC(=O)CNC(=O)C(N)C(F)(F)F + O ⇌ COC(=O)CN + NC(C(=O)O)C(F)(F)F: hydrolysis of the C(=O)-N bond, 34
COC(=O)CNC(=O)C(N)C(N)=O + ClCl ⇌ NC(=O)C(N)C(=O)NCC(=O)OCCl + Cl: chlorination of a saturated carbon, -111
COC(=O)CNC(=O)C(N)C1CC1 + ClCl ⇌ COC(=O)CNC(=O)C(N)(Cl)C1CC1 + Cl: chlorination of a saturated carbon, -124
COC(=O)CNC(=O)C(N)Cl + O ⇌ CO + NC(Cl)C(=O)NCC(=O)O: hydrolysis of the C(=O)-O bond, 22
COC(=O)CNC(=O)C(N)N(C)C + C ⇌ CC(N)N(C)C + COC(=O)CNC=O: exchange of groups with methane, 45
COC(=O)CNC(=O)C(N)NC(C)=O + O ⇌ CC(=O)O + COC(=O)CNC(=O)C(N)N: hydrolysis of the C(=O)-N bond, 30
COC(=O)CNC(=O)C(N)O + O ⇌ COC(=O)CN + NC(O)C(=O)O: hydrolysis of the C(=O)-N bond, 40